Conformers, computed (gas phase, atoms numbered as in the SMILES, hydrogens last, machine-learned potential, ±0.4 kJ/mol)

O/C(=C/c1ccc(Cl)cc1)CCCl

conformer: shape | ΔE (kJ/mol)
1: H14-O1-C2-C3 -6°; C2-C3-C4-C5 -48°; O1-C2-C11-C12 -57°; C2-C11-C12-Cl13 -66° | 0.00
2: H14-O1-C2-C3 1°; C2-C3-C4-C5 49°; O1-C2-C11-C12 -55°; C2-C11-C12-Cl13 -65° | 3.25
3: H14-O1-C2-C3 -3°; C2-C3-C4-C5 137°; O1-C2-C11-C12 54°; C2-C11-C12-Cl13 180° | 4.31
4: H14-O1-C2-C3 170°; C2-C3-C4-C5 135°; O1-C2-C11-C12 58°; C2-C11-C12-Cl13 -76° | 6.83
5: H14-O1-C2-C3 0°; C2-C3-C4-C5 54°; O1-C2-C11-C12 -117°; C2-C11-C12-Cl13 60° | 11.03

O/C(=C\c1ccc(Cl)cc1)CCCl

1: H14-O1-C2-C3 -8°; C2-C3-C4-C5 138°; O1-C2-C11-C12 -62°; C2-C11-C12-Cl13 -65° | 0.00
2: H14-O1-C2-C3 -5°; C2-C3-C4-C5 -44°; O1-C2-C11-C12 -64°; C2-C11-C12-Cl13 179° | 1.61
3: H14-O1-C2-C3 6°; C2-C3-C4-C5 -137°; O1-C2-C11-C12 -63°; C2-C11-C12-Cl13 179° | 1.68
4: H14-O1-C2-C3 168°; C2-C3-C4-C5 2°; O1-C2-C11-C12 67°; C2-C11-C12-Cl13 -72° | 2.30
5: H14-O1-C2-C3 8°; C2-C3-C4-C5 -138°; O1-C2-C11-C12 -178°; C2-C11-C12-Cl13 -74° | 5.68

CS(=O)(=O)[C@]12CCNCC[C@H]1CCCN2

1: C1-S2-C5-C6 50°; S2 on C5 axial; C6 on C5 equatorial; C10 on C11 axial | 0.00
2: C1-S2-C5-C6 -70°; S2 on C5 axial; C6 on C5 equatorial; C10 on C11 axial | 1.74
3: C1-S2-C5-C6 50°; S2 on C5 axial; C6 on C5 equatorial; C10 on C11 axial | 5.50
4: C1-S2-C5-C6 163°; S2 on C5 axial; C6 on C5 equatorial; C10 on C11 axial | 5.98
5: C1-S2-C5-C6 -173° | 10.09

CS(=O)(=O)[C@]12CCNCC[C@@H]1CCCN2

1: C1-S2-C5-C6 -75°; S2 on C5 axial; C6 on C5 equatorial; C10 on C11 equatorial | 0.00
2: C1-S2-C5-C6 -73°; S2 on C5 axial; C6 on C5 equatorial; C10 on C11 equatorial; hydrogen bond N8-H···O3 2.21 Å | 0.18
3: C1-S2-C5-C6 -75°; S2 on C5 axial; C6 on C5 equatorial; C10 on C11 equatorial | 4.14
4: C1-S2-C5-C6 167°; S2 on C5 axial; C6 on C5 equatorial; C10 on C11 equatorial; hydrogen bond N8-H···O4 2.27 Å | 4.46
5: C1-S2-C5-C6 51°; S2 on C5 axial; C6 on C5 equatorial; C10 on C11 equatorial | 10.84

CC[C@](C)(c1nc(C(=O)c2ccoc2)co1)[C@](C)(N)c1nnco1

1: C1-C2-C3-C4 53°; C2-C3-C5-N6 -43°; N6-C7-C8-O9 -175°; C7-C8-C10-C11 -180°; C2-C3-C17-C18 166° | 0.00
2: C1-C2-C3-C4 51°; C2-C3-C5-N6 -33°; N6-C7-C8-O9 178°; C7-C8-C10-C11 -179°; C2-C3-C17-C18 46° | 1.78
3: C1-C2-C3-C4 50°; C2-C3-C5-N6 -33°; N6-C7-C8-O9 176°; C7-C8-C10-C11 -178°; C2-C3-C17-C18 47° | 6.79
4: C1-C2-C3-C4 61°; C2-C3-C5-N6 149°; N6-C7-C8-O9 178°; C7-C8-C10-C11 -1°; C2-C3-C17-C18 -168° | 11.69
5: C1-C2-C3-C4 -175°; C2-C3-C5-N6 -5°; N6-C7-C8-O9 -179°; C7-C8-C10-C11 180°; C2-C3-C17-C18 -48° | 14.05

CC(=O)c1cc(P(C)C)[nH]n1

1: C1-C2-C4-C5 180°; C5-C6-P7-C8 -50° | 0.00
2: C1-C2-C4-C5 -1°; C5-C6-P7-C8 -49° | 17.84
3: C1-C2-C4-C5 0°; C5-C6-P7-C8 -129° | 21.61